## Proton affinities, calculated (isolated molecules, 298.15 K, machine-learned potential, ±1.9 kJ/mol)

### C#CCCOC=CN

| ion formed | atom | proton affinity (kJ/mol) |
| --- | --- | --- |
| C#CCCOC=C[NH3+] | N | 920 |
| C#CCC[OH+]C=CN | O | 829 |

### CN(C)CC(C)(C)C=O

| ion formed | atom | proton affinity (kJ/mol) |
| --- | --- | --- |
| C[NH+](C)CC(C)(C)C=O | N | 976 |

### C=CCSCC(C)C

| ion formed | atom | proton affinity (kJ/mol) |
| --- | --- | --- |
| C=CC[SH+]CC(C)C | S | 858 |